## Isomers, calculated (gas phase, 298.15 K)

### C5H9NO (±0.3 kcal/mol)

isomer: enthalpy above the lowest of these (kcal/mol)
C=C(CN)[C@@H]1CO1: 37.2
N#CCCCCO: 0.0
C#CCC[C@@H](N)O: 30.6
C=CCN(C)C=O: 6.5

### C19H26N2O2S (±0.3 kcal/mol)

COc1ccnc2cccc(N(C)[C@@]3(SC)CC[C@H](CCO)C3)c12: 0.0
COc1ccnc2cccc(N(C)[C@@]3(SC)CC[C@@H](CCO)C3)c12: 0.1

### C11H19N5OSi (±0.8 kcal/mol)

C[Si](C)(C)c1nc[nH]c1N(CN)c1cc(O)c[nH]1: 16.6
C[Si](C)(C)N1CC(NC(=O)Nc2cnccn2)C1: 0.0

### C15H25N5 (±0.9 kcal/mol)

C[C@@H]1[C@H]2CC[C@@H]2[C@@H](CNCN)C[C@H]1Nc1cnccn1: 23.9
C[C@@H](C/C=N/[C@]12CCCC[C@@H]1NCCC2)c1ncn[nH]1: 0.0
C[C@@H](C/N=N/[C@@H]1C[C@H]2CCCCC[C@H]2C1)n1cncn1: 26.4

### C11H19F2NO2 (±0.3 kcal/mol)

CN[C@@H](OC)O[C@@H]1C[C@H]2C[C@@H]2[C@@H](C(F)F)C1: 26.9
CN[C@@H](OC)O[C@@H]1C[C@H]2C[C@H]2[C@H](C(F)F)C1: 0.0

### C13H16O3 (±0.3 kcal/mol)

COC/C=C/C(=O)OCCc1ccccc1: 0.0
COC/C=C\C(=O)OCCc1ccccc1: 1.0

### C3H8N2O2S (±0.18 kcal/mol)

C[S@@](=O)[C@@H](CN)N=O: 0.7
C[S@@](=O)[C@H](CN)N=O: 0.0

### C9H14N4S (±0.6 kcal/mol)

Nc1cncnc1S[C@@H]1CCCNC1: 0.0
C(=N\[C@@H]1CCCCCS1)/c1nc[nH]n1: 19.1
CN(C)NC(=S)Nc1ccc(N)cc1: 16.8
C(=N\c1csnn1)/N1CCCCCC1: 25.8